# Computed reaction thermochemistry (isolated molecules, 298.15 K, machine-learned potential, ±0.9 kcal/mol)

reaction: ΔH (kcal/mol)
C#CCNC(=O)c1cc(CC)ccc1[N+](=O)[O-] + water (O) → C#CCNC(=O)c1cccc(CC)c1 + nitric acid (O[N+](=O)[O-]): 25.4
C#CCNC(=O)c1cc(CC)ccc1Cl + hydrogen chloride (Cl) → C#CCNC(=O)c1cccc(CC)c1 + chlorine (ClCl): 27.0